Effects of one substituent (computed, gas phase, 298.15 K, ±2 kJ/mol)

Bond dissociation enthalpy:

substituent: molecule | product | bond dissociation enthalpy (kJ/mol)
ethyl: CCc1ccc(-c2ccccc2)[nH]1 | CCc1[c]cc(-c2ccccc2)[nH]1 + [H] | 499
aminomethyl: NCc1ccc(-c2ccccc2)[nH]1 | NCc1[c]cc(-c2ccccc2)[nH]1 + [H] | 499
bromo: Brc1ccc(-c2ccccc2)[nH]1 | Brc1[c]cc(-c2ccccc2)[nH]1 + [H] | 505
acetoxy: CC(=O)Oc1ccc(-c2ccccc2)[nH]1 | CC(=O)Oc1[c]cc(-c2ccccc2)[nH]1 + [H] | 506
nitro: O=[N+]([O-])c1ccc(-c2ccccc2)[nH]1 | O=[N+]([O-])c1[c]cc(-c2ccccc2)[nH]1 + [H] | 509

Esterification with methanol with CO:

substituent: molecule | product | reaction enthalpy (kJ/mol)
trifluoromethoxy: CC(C)(C)N(OC(F)(F)F)C(=O)O | COC(=O)N(OC(F)(F)F)C(C)(C)C + O | -21
mercapto: CC(C)(C)N(S)C(=O)O | COC(=O)N(S)C(C)(C)C + O | -21
cyanomethyl: CC(C)(C)N(CC#N)C(=O)O | COC(=O)N(CC#N)C(C)(C)C + O | -19
propargyl: C#CCN(C(=O)O)C(C)(C)C | C#CCN(C(=O)OC)C(C)(C)C + O | -17
H: CC(C)(C)NC(=O)O | COC(=O)NC(C)(C)C + O | -17

Proton affinity:

substituent: molecule | product | proton affinity (kJ/mol)
4-cyanophenyl: N#Cc1ccc(CPC2CCC2)cc1 | N#Cc1ccc(C[PH2+]C2CCC2)cc1 | 911
methoxycarbonyl: COC(=O)CPC1CCC1 | COC(=O)C[PH2+]C1CCC1 | 927
H: CPC1CCC1 | C[PH2+]C1CCC1 | 931
dimethylphosphino: CP(C)CPC1CCC1 | CP(C)C[PH2+]C1CCC1 | 944
benzyl: c1ccc(CCPC2CCC2)cc1 | c1ccc(CC[PH2+]C2CCC2)cc1 | 953